Calculated conformers (isolated molecules, atoms numbered as in the SMILES, hydrogens last, from a machine-learned potential, ±0.4 kJ/mol)

CC#CCCCCC

conformer: shape | ΔE (kJ/mol)
- 1: C3-C4-C5-C6 64°; C4-C5-C6-C7 -179°; C5-C6-C7-C8 -179° | 0.0
- 2: C3-C4-C5-C6 58°; C4-C5-C6-C7 61°; C5-C6-C7-C8 176° | 1.0
- 3: C3-C4-C5-C6 -64°; C4-C5-C6-C7 176°; C5-C6-C7-C8 63° | 2.5
- 4: C3-C4-C5-C6 64°; C4-C5-C6-C7 177°; C5-C6-C7-C8 66° | 2.6
- 5: C3-C4-C5-C6 180°; C4-C5-C6-C7 176°; C5-C6-C7-C8 64° | 2.9

OC(O)(CCl)CC(F)(F)F

- 1: H11-O1-C2-O3 56°; O1-C2-O3-H12 64°; O1-C2-C4-Cl5 -67°; O1-C2-C6-C7 70°; C2-C6-C7-F8 75° | 0.0
- 2: H11-O1-C2-O3 -76°; O1-C2-O3-H12 70°; O1-C2-C4-Cl5 -64°; O1-C2-C6-C7 -72°; C2-C6-C7-F8 53° | 0.3
- 3: H11-O1-C2-O3 -72°; O1-C2-O3-H12 -40°; O1-C2-C4-Cl5 -55°; O1-C2-C6-C7 -72°; C2-C6-C7-F8 171° | 2.8
- 4: H11-O1-C2-O3 -55°; O1-C2-O3-H12 -64°; O1-C2-C4-Cl5 57°; O1-C2-C6-C7 54°; C2-C6-C7-F8 -74° | 2.9
- 5: H11-O1-C2-O3 -62°; O1-C2-O3-H12 -64°; O1-C2-C4-Cl5 59°; O1-C2-C6-C7 164°; C2-C6-C7-F8 -69° | 4.2

C#C[C@@]1(S(=O)(=O)[C@@H](S)Br)CC[C@@H](S(N)(=O)=O)[C@@H]1CSc1c[nH]nn1

- 1: C2-C3-S4-O5 -49°; C3-S4-C7-S8 85°; S4-C7-S8-H27 47°; C11-C12-S13-N14 -179°; C12-S13-N14-H33 -87°; hydrogen bond N14-H···N24 2.05 Å | 0.0
- 2: C2-C3-S4-O5 -153°; C3-S4-C7-S8 97°; S4-C7-S8-H27 52°; C11-C12-S13-N14 -68°; C12-S13-N14-H33 122° | 5.8
- 3: C2-C3-S4-O5 -33°; C3-S4-C7-S8 -46°; S4-C7-S8-H27 -47°; C11-C12-S13-N14 59°; C12-S13-N14-H33 -130° | 7.2
- 4: C2-C3-S4-O5 -164°; C3-S4-C7-S8 76°; S4-C7-S8-H27 52°; C11-C12-S13-N14 -64°; C12-S13-N14-H33 121° | 14.6
- 5: C2-C3-S4-O5 154°; C3-S4-C7-S8 66°; S4-C7-S8-H27 57°; C11-C12-S13-N14 -66°; C12-S13-N14-H33 120° | 15.0

CP(C)COCOCc1ccc(Cl)cc1

- 1: C1-P2-C4-O5 -50°; P2-C4-O5-C6 -177°; C4-O5-C6-O7 66°; O5-C6-O7-C8 59°; C6-O7-C8-C9 62° | 0.0
- 2: C1-P2-C4-O5 -173°; P2-C4-O5-C6 -173°; C4-O5-C6-O7 66°; O5-C6-O7-C8 61°; C6-O7-C8-C9 65° | 5.6
- 3: C1-P2-C4-O5 -174°; P2-C4-O5-C6 -163°; C4-O5-C6-O7 65°; O5-C6-O7-C8 66°; C6-O7-C8-C9 -143° | 7.6
- 4: C1-P2-C4-O5 72°; P2-C4-O5-C6 173°; C4-O5-C6-O7 -65°; O5-C6-O7-C8 -63°; C6-O7-C8-C9 -178° | 8.1
- 5: C1-P2-C4-O5 72°; P2-C4-O5-C6 -175°; C4-O5-C6-O7 65°; O5-C6-O7-C8 64°; C6-O7-C8-C9 -177° | 8.2